## Enthalpies of homolysis (calculated, isolated molecules, 298.15 K, from a machine-learned potential, ±0.6 kcal/mol)

### C=CC1(C=O)Cc2cccc(C=NO)c21

| bond | radicals formed | enthalpy of homolysis (kcal/mol) |
| --- | --- | --- |
| C-C | vinyl radical, [CH]=C + O=C[C]1Cc2cccc(C=NO)c21 | 85.2 |
| C-C | C=C[C]1Cc2cccc(C=NO)c21 + formyl radical, [CH]=O | 62.5 |
| C-C | C=CC1(C=O)Cc2ccc[c]c21 + [CH]=NO | 112.9 |
| N-O | C=CC1(C=O)Cc2cccc(C=[N])c21 + hydroxyl radical, [OH] | 63.1 |
| C-H | [CH]=CC1(C=O)Cc2cccc(C=NO)c21 + hydrogen atom, [H] | 111.1 |
| C-H | C=[C]C1(C=O)Cc2cccc(C=NO)c21 + hydrogen atom, [H] | 108.0 |
| C-H | C=CC1([C]=O)Cc2cccc(C=NO)c21 + hydrogen atom, [H] | 89.6 |
| C-H | C=CC1(C=O)[CH]c2cccc(C=NO)c21 + hydrogen atom, [H] | 93.8 |
| C-H | C=CC1(C=O)Cc2[c]ccc(C=NO)c21 + hydrogen atom, [H] | 113.2 |
| C-H | C=CC1(C=O)Cc2c[c]cc(C=NO)c21 + hydrogen atom, [H] | 112.6 |
| C-H | C=CC1(C=O)Cc2cc[c]c(C=NO)c21 + hydrogen atom, [H] | 112.9 |
| C-H | C=CC1(C=O)Cc2cccc([C]=NO)c21 + hydrogen atom, [H] | 103.9 |
| O-H | C=CC1(C=O)Cc2cccc(C=N[O])c21 + hydrogen atom, [H] | 84.4 |

### C=CC1(CC)CCCOC(Cl)C1

| bond | radicals formed | enthalpy of homolysis (kcal/mol) |
| --- | --- | --- |
| C-C | vinyl radical, [CH]=C + CC[C]1CCCOC(Cl)C1 | 96.7 |
| C-C | C=C[C]1CCCOC(Cl)C1 + ethyl radical, [CH2]C | 69.5 |
| C-C | [CH2]C1(C=C)CCCOC(Cl)C1 + methyl radical, [CH3] | 89.3 |
| C-Cl | C=CC1(CC)C[CH]OCCC1 + chlorine atom, [Cl] | 82.7 |
| C-H | [CH]=CC1(CC)CCCOC(Cl)C1 + hydrogen atom, [H] | 111.2 |
| C-H | C=[C]C1(CC)CCCOC(Cl)C1 + hydrogen atom, [H] | 106.8 |
| C-H | C=CC1([CH]C)CCCOC(Cl)C1 + hydrogen atom, [H] | 98.8 |
| C-H | [CH2]CC1(C=C)CCCOC(Cl)C1 + hydrogen atom, [H] | 100.2 |
| C-H | C=CC1(CC)[CH]CCOC(Cl)C1 + hydrogen atom, [H] | 98.8 |
| C-H | C=CC1(CC)C[CH]COC(Cl)C1 + hydrogen atom, [H] | 97.7 |
| C-H | C=CC1(CC)CC[CH]OC(Cl)C1 + hydrogen atom, [H] | 97.8 |
| C-H | C=CC1(CC)CCCO[C](Cl)C1 + hydrogen atom, [H] | 95.6 |
| C-H | C=CC1(CC)[CH]C(Cl)OCCC1 + hydrogen atom, [H] | 98.7 |